Conformers, computed (isolated molecules, atoms numbered as in the SMILES, hydrogens last, from a machine-learned potential, ±0.4 kJ/mol):

C[C@H]1CC[C@@](CCO)(CCCc2ccccc2)N1:

conformer	shape	relative energy (kJ/mol)
1	C4-C5-C6-C7 -175°; C5-C6-C7-O8 66°; C6-C7-O8-H31 -42°; C4-C5-C9-C10 -67°; C5-C9-C10-C11 175°; hydrogen bond O8-H···N18 1.93 Å	0.00
2	C4-C5-C6-C7 -172°; C5-C6-C7-O8 60°; C6-C7-O8-H31 -34°; C4-C5-C9-C10 163°; C5-C9-C10-C11 -127°; hydrogen bond O8-H···N18 1.88 Å	5.51
3	C4-C5-C6-C7 -169°; C5-C6-C7-O8 65°; C6-C7-O8-H31 -46°; C4-C5-C9-C10 54°; C5-C9-C10-C11 176°; hydrogen bond O8-H···N18 1.93 Å	6.21
4	C4-C5-C6-C7 -60°; C5-C6-C7-O8 -68°; C6-C7-O8-H31 36°; C4-C5-C9-C10 -75°; C5-C9-C10-C11 65°; hydrogen bond O8-H···N18 1.90 Å	11.86
5	C4-C5-C6-C7 -159°; C5-C6-C7-O8 66°; C6-C7-O8-H31 -52°; C4-C5-C9-C10 175°; C5-C9-C10-C11 -166°; hydrogen bond O8-H···N18 1.92 Å	12.02

C=CC[C@](N)(C#N)CC#CC:

conformer	shape	relative energy (kJ/mol)
1	C1-C2-C3-C4 -112°; C2-C3-C4-N5 63°; C3-C4-N5-H17 -179°; C3-C4-C8-C9 -179°	0.00
2	C1-C2-C3-C4 -112°; C2-C3-C4-N5 64°; C3-C4-N5-H17 -172°; C3-C4-C8-C9 62°	1.74
3	C1-C2-C3-C4 106°; C2-C3-C4-N5 57°; C3-C4-N5-H17 174°; C3-C4-C8-C9 -179°	4.42
4	C1-C2-C3-C4 -111°; C2-C3-C4-N5 63°; C3-C4-N5-H17 -173°; C3-C4-C8-C9 -57°	6.73
5	C1-C2-C3-C4 116°; C2-C3-C4-N5 177°; C3-C4-N5-H17 68°; C3-C4-C8-C9 -62°	6.99